**Calculated electron affinities of radicals (gas phase, 298.15 K, from a machine-learned potential, ±1.8 kJ/mol)**

| radical | anion | electron affinity (kJ/mol) |
| --- | --- | --- |
| C1CC1C1C[N]1 | C1CC1C1C[N-]1 | 94.5 |
| C1[N]C1C1CO1 | C1[N-]C1C1CO1 | 114.4 |